Calculated reaction thermochemistry (isolated molecules, 298.15 K, ±0.04 eV):

| reaction | ΔH (eV) | Gibbs energy of reaction (eV) |
| --- | --- | --- |
| CCCNC(=O)c1cccc(CN)c1 + ClCl (chlorine) = CCCNC(=O)c1ccc(Cl)c(CN)c1 + Cl (hydrogen chloride) | -1.288 | -1.244 |
| CCCNC(=O)c1cccc(CN)c1 + O[N+](=O)[O-] (nitric acid) = CCCNC(=O)c1ccc([N+](=O)[O-])c(CN)c1 + O (water) | -1.192 | -1.093 |
| CCCNC(=O)c1cccc(CO)c1 + ClCl (chlorine) = CCCNC(=O)c1cccc(C(O)Cl)c1 + Cl (hydrogen chloride) | -1.421 | -1.379 |
| CCCNC(=O)c1cccc(CO)c1 + C (methane) = CCCNC=O + Cc1cccc(CO)c1 | 0.372 | 0.219 |
| CCCNC(=O)c1cccc(Cl)c1 + ClCl (chlorine) = CCC(Cl)NC(=O)c1cccc(Cl)c1 + Cl (hydrogen chloride) | -1.319 | -1.286 |
| CCCNC(=O)c1cccc(Cl)c1 + C (methane) = CCC (propane) + CNC(=O)c1cccc(Cl)c1 | 0.210 | 0.112 |
| CCCNC(=O)c1cccc(F)c1 + O[N+](=O)[O-] (nitric acid) = CCCNC(=O)c1cc(F)cc([N+](=O)[O-])c1 + O (water) | -1.250 | -1.185 |
| CCCNC(=O)c1cccc(F)c1 + ClCl (chlorine) = CCCNC(=O)c1cc(F)ccc1Cl + Cl (hydrogen chloride) | -1.143 | -1.111 |